Enthalpies of homolysis, computed (isolated molecules, 298.15 K, ±1.7 kJ/mol)

CC(Cc1ccccc1)=NO:

bond  radicals formed             enthalpy of homolysis (kJ/mol)
N-O   CC(=[N])Cc1ccccc1 + [OH]    259.5
C-H   CC([CH]c1ccccc1)=NO + [H]   350.4
C-C   C[C]=NO + [CH2]c1ccccc1     354.2
O-H   CC(Cc1ccccc1)=N[O] + [H]    357.3
C-H   [CH2]C(Cc1ccccc1)=NO + [H]  374.8
C-C   [CH2]C(C)=NO + [c]1ccccc1   376.2
C-C   [CH3] + ON=[C]Cc1ccccc1     413.0
C-H   CC(Cc1c[c]ccc1)=NO + [H]    470.9
C-H   CC(Cc1[c]cccc1)=NO + [H]    471.2
C-H   CC(Cc1cc[c]cc1)=NO + [H]    472.4

CC(Cl)=NO:

bond  radicals formed      enthalpy of homolysis (kJ/mol)
N-O   CC(=[N])Cl + [OH]    262.8
O-H   CC(Cl)=N[O] + [H]    365.1
C-Cl  C[C]=NO + [Cl]       377.4
C-H   [CH2]C(Cl)=NO + [H]  380.7
C-C   [CH3] + ON=[C]Cl     426.0

CC(F)=NO:

bond  radicals formed     enthalpy of homolysis (kJ/mol)
N-O   CC(=[N])F + [OH]    269.7
O-H   CC(F)=N[O] + [H]    372.7
C-H   [CH2]C(F)=NO + [H]  380.8
C-C   [CH3] + ON=[C]F     445.8
C-F   C[C]=NO + [F]       506.0

CC(N)=NO:

bond  radicals formed     enthalpy of homolysis (kJ/mol)
N-O   CC(=[N])N + [OH]    278.4
O-H   CC(N)=N[O] + [H]    372.2
N-H   CC([NH])=NO + [H]   386.1
C-H   [CH2]C(N)=NO + [H]  387.4
C-C   [CH3] + N[C]=NO     431.7
C-N   C[C]=NO + [NH2]     433.4

CC(S)=NO:

bond  radicals formed     enthalpy of homolysis (kJ/mol)
N-O   CC(=[N])S + [OH]    264.0
S-H   CC([S])=NO + [H]    350.8
C-S   C[C]=NO + [SH]      351.8
O-H   CC(S)=N[O] + [H]    366.8
C-H   [CH2]C(S)=NO + [H]  383.9
C-C   [CH3] + ON=[C]S     414.7

CCC(=NO)c1ccc(C#N)cc1:

bond  radicals formed                   enthalpy of homolysis (kJ/mol)
N-O   CCC(=[N])c1ccc(C#N)cc1 + [OH]     264.3
C-C   [CH3] + [CH2]C(=NO)c1ccc(C#N)cc1  323.2
O-H   CCC(=N[O])c1ccc(C#N)cc1 + [H]     350.7
C-H   C[CH]C(=NO)c1ccc(C#N)cc1 + [H]    366.4
C-C   [CH2]C + N#Cc1ccc([C]=NO)cc1      394.9
C-H   [CH2]CC(=NO)c1ccc(C#N)cc1 + [H]   425.7
C-C   CC[C]=NO + N#Cc1cc[c]cc1          460.3
C-H   CCC(=NO)c1[c]cc(C#N)cc1 + [H]     470.0
C-H   CCC(=NO)c1c[c]c(C#N)cc1 + [H]     478.6
C-C   CCC(=NO)c1cc[c]cc1 + [C]#N        560.8